Calculated electron affinities of radicals (isolated molecules, 298.15 K, from a machine-learned potential, ±0.5 kcal/mol):

radical	anion	electron affinity (kcal/mol)
CN(C)C=C([O])Cc1ccncc1	CN(C)C=C([O-])Cc1ccncc1	35.5
COC=C([O])Cc1cccs1	COC=C([O-])Cc1cccs1	38.7
COCC=C(O)Cc1ccc([NH])cc1	COCC=C(O)Cc1ccc([NH-])cc1	43.3
COC(=O)CC([O])=CC1CC1	COC(=O)CC([O-])=CC1CC1	43.7
CCC=C([O])Cc1ccccc1	CCC=C([O-])Cc1ccccc1	44.1
COC(=O)[CH]C(O)=CC1CC1	COC(=O)[CH-]C(O)=CC1CC1	45.2
COCC=C(C)[O]	COCC=C(C)[O-]	46.6
COC=C([O])Cc1ccc([N+](=O)[O-])cc1	COC=C([O-])Cc1ccc([N+](=O)[O-])cc1	46.6
COCC([O])=CCc1ccccc1	COCC([O-])=CCc1ccccc1	47.9
COCC=C([O])Cc1ccc(N)cc1	COCC=C([O-])Cc1ccc(N)cc1	51.3
COc1ccc(C=C([O])CCO)cc1	COc1ccc(C=C([O-])CCO)cc1	52.8
COC(=O)C=C([O])CNC(C)=O	COC(=O)C=C([O-])CNC(C)=O	74.7
COC(=O)[CH]C(O)=C[N+](=O)[O-]	COC(=O)[CH-]C(O)=C[N+](=O)[O-]	76.8
COC(=O)C=C(O)C[N]C(C)=O	COC(=O)C=C(O)C[N-]C(C)=O	79.4
COC(=O)CC([O])=C[N+](=O)[O-]	COC(=O)CC([O-])=C[N+](=O)[O-]	82.0